Geometry and vibrations, computed (isolated molecules, Å, at the energy minimum)

N#C[C@]12CCCC[C@@H](CCO)[C@H]1[C@H]1C[C@H]1NCC[C@H]2CO, C17H28N2O2

Frequencies (harmonic, cm-1): 39, 55, 72, 96, 105, 133, 143, 148, 164, 174, 185, 194, 202, 229, 248, 266, 276, 285, 316, 333, 341, 354, 372, 392, 412, 420, 454, 476, 492, 514, 529, 542, 563, 597, 616, 662, 695, 736, 767, 775, 785, 819, 831, 852, 876, 878, 900, 911, 937, 949, 958, 973, 994, 996, 1006, 1038, 1042, 1060, 1072, 1077, 1090, 1095, 1106, 1117, 1126, 1135, 1139, 1157, 1165, 1177, 1188, 1205, 1207, 1234, 1244, 1254, 1255, 1272, 1281, 1283, 1306, 1313, 1326, 1333, 1339, 1347, 1371, 1374, 1383, 1387, 1388, 1395, 1397, 1402, 1412, 1418, 1421, 1426, 1432, 1438, 1459, 1479, 1483, 1491, 1499, 1501, 1502, 1514, 1517, 1521, 1528, 1529, 2265, 3004, 3020, 3024, 3025, 3031, 3032, 3037, 3037, 3040, 3043, 3048, 3054, 3054, 3064, 3075, 3079, 3086, 3089, 3092, 3122, 3132, 3137, 3144, 3150, 3239, 3543, 3830, 3850
Zero-point energy: 1154.6 kJ/mol
Entropy at 298.15 K (vibrations below 60 cm^-1 counted as 60): 603.2 J/(mol K)
Rotational constants (GHz): 0.368, 0.290, 0.259

49
N#C[C@]12CCCC[C@@H](CCO)[C@H]1[C@H]1C[C@H]1NCC[C@H]2CO C17H28N2O2
H -1.581 0.717 -2.299
H 2.577 0.136 -3.470
H 1.884 2.195 -2.671
H 1.372 -0.789 -2.639
H 3.443 -1.181 0.268
H 1.475 1.653 -0.316
H 0.946 -2.085 -1.271
H -1.033 1.078 3.425
C 0.249 3.199 -1.046
H 3.419 0.669 -1.173
H -2.691 -2.973 -0.593
C 1.207 1.375 -2.413
C -1.528 1.615 0.117
C -0.387 0.264 3.773
H 0.173 -1.681 3.113
C -1.880 -2.245 -0.523
C 0.084 -0.052 0.731
H 0.417 0.739 1.408
C -1.021 -0.813 1.507
C 1.567 -2.062 -0.391
H 1.113 3.777 -1.377
H -2.921 -1.174 -2.048
H -1.530 -1.497 3.458
O -0.803 3.480 -1.956
H -3.032 -0.401 -0.489
C 2.559 -0.946 -0.312
H 0.419 1.400 -3.165
C 2.013 0.081 -2.536
C -0.675 -1.003 2.991
C -1.201 -0.023 -1.593
N -2.360 2.292 0.555
H -0.477 -0.626 -2.136
H 1.167 1.393 4.130
C -1.428 -2.178 0.944
C 1.318 -0.933 0.585
H -2.251 -2.526 1.574
N 2.947 -0.176 -1.459
C 0.649 1.721 -1.032
H -0.010 3.540 -0.042
H -1.911 -0.179 1.499
H 1.633 -1.192 1.590
H -1.628 3.447 -1.465
C -2.346 -0.934 -1.152
H 1.830 -3.042 -0.019
H -0.595 0.095 4.832
H -0.611 -2.885 1.102
C -0.476 0.763 -0.479
O 0.988 0.612 3.605
H -1.075 -2.644 -1.142

CO[C@H]1C[C@H]1NC(=O)Nc1cccc2c1CCCC2, C15H20N2O2

Frequencies (harmonic, cm-1): 32, 42, 49, 70, 77, 98, 118, 145, 164, 177, 226, 244, 273, 285, 312, 316, 352, 376, 398, 414, 428, 450, 474, 479, 515, 543, 589, 608, 638, 692, 719, 743, 774, 793, 799, 816, 823, 844, 864, 890, 906, 928, 937, 981, 988, 1000, 1032, 1060, 1066, 1090, 1100, 1105, 1108, 1110, 1129, 1159, 1164, 1181, 1192, 1197, 1203, 1209, 1239, 1250, 1270, 1285, 1287, 1302, 1315, 1321, 1370, 1379, 1386, 1393, 1395, 1414, 1432, 1478, 1480, 1490, 1497, 1498, 1501, 1503, 1508, 1513, 1526, 1557, 1630, 1644, 1751, 3015, 3018, 3022, 3029, 3033, 3071, 3077, 3086, 3088, 3093, 3123, 3143, 3145, 3170, 3170, 3184, 3204, 3243, 3630, 3632
Zero-point energy: 875.0 kJ/mol
Entropy at 298.15 K (vibrations below 60 cm^-1 counted as 60): 566.0 J/(mol K)
Rotational constants (GHz): 0.550, 0.295, 0.239

39
CO[C@H]1C[C@H]1NC(=O)Nc1cccc2c1CCCC2 C15H20N2O2
C -0.417 3.335 -1.978
H 2.915 0.449 2.740
C 0.318 1.160 2.094
H -2.219 -0.024 -3.615
H -0.771 -2.728 2.329
C -0.421 3.171 -0.599
N 1.313 0.594 1.356
C 3.149 -1.075 1.127
H 2.697 -2.009 3.097
C -1.311 -0.520 -0.242
C 0.113 -2.277 2.772
C -0.655 2.240 -2.794
H 4.218 -1.139 1.250
H -0.211 4.304 -2.410
H -1.533 -2.294 -3.191
N -0.684 1.769 1.363
H -2.035 -2.469 -0.776
H -1.957 -0.342 0.619
H -0.117 -1.273 3.131
O 0.291 1.127 3.313
C -0.964 0.811 -0.866
O 1.109 -2.246 1.758
C -0.927 0.980 -2.256
C 2.378 -0.107 1.985
H -0.209 4.003 0.060
C -1.218 -0.166 -3.197
H -2.982 -1.153 -1.454
C -1.963 -1.480 -1.227
H -0.119 -1.781 -2.282
H -0.525 -0.118 -4.038
H 2.784 -1.214 0.118
H 1.354 0.774 0.369
H -0.405 -0.984 0.157
H 0.445 -2.889 3.614
C -0.683 1.921 -0.049
C 2.253 -1.600 2.195
C -1.157 -1.525 -2.516
H -0.635 2.355 -3.871
H -1.220 2.418 1.913

CO[C@H]1C[C@@H]1NC(=O)Nc1cccc2c1CCCC2, C15H20N2O2

Frequencies (harmonic, cm-1): 9, 34, 54, 71, 84, 100, 124, 129, 147, 199, 213, 235, 262, 274, 294, 313, 369, 404, 418, 447, 449, 469, 501, 507, 520, 553, 562, 602, 622, 634, 724, 767, 778, 793, 814, 827, 847, 876, 891, 904, 918, 936, 971, 982, 992, 996, 1010, 1042, 1061, 1076, 1102, 1106, 1110, 1112, 1140, 1161, 1175, 1188, 1189, 1197, 1208, 1219, 1243, 1245, 1256, 1284, 1295, 1310, 1316, 1340, 1356, 1373, 1379, 1387, 1399, 1419, 1451, 1475, 1475, 1486, 1488, 1497, 1501, 1506, 1507, 1510, 1516, 1588, 1637, 1655, 1771, 2994, 3011, 3016, 3024, 3029, 3044, 3073, 3074, 3083, 3086, 3123, 3127, 3149, 3153, 3171, 3195, 3252, 3257, 3623, 3642
Zero-point energy: 876.3 kJ/mol
Entropy at 298.15 K (vibrations below 60 cm^-1 counted as 60): 566.5 J/(mol K)
Rotational constants (GHz): 0.518, 0.270, 0.183

39
CO[C@H]1C[C@@H]1NC(=O)Nc1cccc2c1CCCC2 C15H20N2O2
C 3.949 -1.049 -0.805
O -1.723 -2.455 2.434
C -3.737 1.252 -0.696
C -3.049 -0.541 0.761
H 1.738 -2.450 -0.153
H -0.532 1.925 -3.022
C -4.051 0.192 0.136
N 0.531 -2.544 2.228
H 3.918 -2.401 2.048
H 0.485 -3.182 3.005
N -0.649 -0.906 1.111
H 0.268 -0.643 0.796
C 0.070 1.279 -0.469
H 0.065 3.430 -0.444
C -1.719 -0.188 0.546
C 0.269 2.625 -1.155
H -5.084 -0.085 0.297
H -0.467 3.678 -2.896
H 3.510 -1.512 -1.692
H 0.583 1.296 0.496
C -2.407 1.617 -0.908
H -4.522 1.806 -1.196
H 2.820 -3.818 1.654
H 4.712 -1.715 -0.398
H -2.283 3.714 -1.288
C -2.107 2.778 -1.827
H -2.816 2.761 -2.657
O 2.955 -0.769 0.165
C -0.675 2.766 -2.337
H 1.978 -0.974 2.533
H 4.401 -0.101 -1.080
H -3.281 -1.374 1.400
C 1.770 -1.887 1.985
C 2.968 -2.749 1.672
C -1.383 0.910 -0.274
H 1.310 2.725 -1.463
H 0.568 0.501 -1.061
C -0.708 -1.983 1.957
C 2.324 -1.928 0.597